# Calculated bond strengths of NCCC(=O)C(=O)O (gas phase, 298.15 K, some bonds left out, from a machine-learned potential, ±0.5 kcal/mol)

bond: radicals formed, bond dissociation enthalpy (kcal/mol)
C-O: NCCC(=O)[C]=O + [OH], 107.3
N-H: [NH]CCC(=O)C(=O)O + [H], 100.6
C-H: NC[CH]C(=O)C(=O)O + [H], 91.0
C-C: [CH2]CN + O=[C]C(=O)O, 89.1
C-H: N[CH]CC(=O)C(=O)O + [H], 87.7
C-N: [NH2] + [CH2]CC(=O)C(=O)O, 86.1
C-C: NCC[C]=O + O=[C]O, 80.9
C-C: [CH2]N + [CH2]C(=O)C(=O)O, 76.0